**Conformers, calculated (gas phase, atoms numbered as in the SMILES, hydrogens last, ±0.1 kcal/mol)**

NC(=O)N[C@H](CC(=O)O)C(=O)O

conformer: shape, ΔE (kcal/mol)
1: H13-N1-C2-O3 -15°; N1-C2-N4-C5 176°; C2-N4-C5-C6 -74°; N4-C5-C6-C7 -65°; C5-C6-C7-O8 -7°, 0.00
2: H13-N1-C2-O3 -156°; N1-C2-N4-C5 -169°; C2-N4-C5-C6 -138°; N4-C5-C6-C7 -62°; C5-C6-C7-O8 4°; hydrogen bond N4-H···O8 2.30 Å, 0.27
3: H13-N1-C2-O3 154°; N1-C2-N4-C5 -179°; C2-N4-C5-C6 -159°; N4-C5-C6-C7 -69°; C5-C6-C7-O8 -148°; hydrogen bond O12-H···O3 1.76 Å, 0.44
4: H13-N1-C2-O3 15°; N1-C2-N4-C5 -167°; C2-N4-C5-C6 -78°; N4-C5-C6-C7 159°; C5-C6-C7-O8 -22°, 1.96
5: H13-N1-C2-O3 153°; N1-C2-N4-C5 -168°; C2-N4-C5-C6 -170°; N4-C5-C6-C7 -71°; C5-C6-C7-O8 -114°, 2.73

OB(O)c1cccc(CCl)c1

1: H12-O1-B2-O3 1°; O1-B2-O3-H13 -180°; O1-B2-C4-C5 180°; C7-C8-C9-Cl10 -92°, 0.00
2: H12-O1-B2-O3 180°; O1-B2-O3-H13 0°; O1-B2-C4-C5 -179°; C7-C8-C9-Cl10 -84°, 0.05
3: H12-O1-B2-O3 1°; O1-B2-O3-H13 0°; O1-B2-C4-C5 -178°; C7-C8-C9-Cl10 -86°, 1.78

C=C(c1cccc(NC(=O)[C@H]2Cc3cnc(C)cc3S2)c1)P(C)C

1: C1-C2-C3-C4 -44°; C6-C7-N8-C9 -176°; C7-N8-C9-O10 -2°; N8-C9-C11-C12 -125°; C1-C2-P22-C23 120°, 0.00
2: C1-C2-C3-C4 -77°; C6-C7-N8-C9 -168°; C7-N8-C9-O10 -2°; N8-C9-C11-C12 -126°; C1-C2-P22-C23 -131°, 0.63
3: C1-C2-C3-C4 81°; C6-C7-N8-C9 177°; C7-N8-C9-O10 0°; N8-C9-C11-C12 -120°; C1-C2-P22-C23 -128°, 0.75
4: C1-C2-C3-C4 139°; C6-C7-N8-C9 -173°; C7-N8-C9-O10 -2°; N8-C9-C11-C12 -88°; C1-C2-P22-C23 117°, 1.09
5: C1-C2-C3-C4 42°; C6-C7-N8-C9 2°; C7-N8-C9-O10 -3°; N8-C9-C11-C12 171°; C1-C2-P22-C23 -117°, 1.86

C=CCCC(=O)C(=O)COC

1: C1-C2-C3-C4 115°; C2-C3-C4-C5 -60°; C3-C4-C5-O6 -87°; C4-C5-C7-O8 19°; C5-C7-C9-O10 179°, 0.00
2: C1-C2-C3-C4 -115°; C2-C3-C4-C5 50°; C3-C4-C5-O6 -123°; C4-C5-C7-O8 22°; C5-C7-C9-O10 176°, 0.09
3: C1-C2-C3-C4 118°; C2-C3-C4-C5 -49°; C3-C4-C5-O6 123°; C4-C5-C7-O8 -21°; C5-C7-C9-O10 179°, 0.11
4: C1-C2-C3-C4 -114°; C2-C3-C4-C5 -69°; C3-C4-C5-O6 -6°; C4-C5-C7-O8 -4°; C5-C7-C9-O10 -177°, 0.17
5: C1-C2-C3-C4 -115°; C2-C3-C4-C5 -69°; C3-C4-C5-O6 -6°; C4-C5-C7-O8 3°; C5-C7-C9-O10 178°, 0.19

C=C[C@H](OC/C=C/C1CC1)C(C)=O

1: C1-C2-C3-O4 4°; C2-C3-O4-C5 160°; C3-O4-C5-C6 74°; O4-C5-C6-C7 -103°; C6-C7-C8-C9 -135°, 0.00
2: C1-C2-C3-O4 1°; C2-C3-O4-C5 148°; C3-O4-C5-C6 67°; O4-C5-C6-C7 -111°; C6-C7-C8-C9 -22°, 0.69
3: C1-C2-C3-O4 -118°; C2-C3-O4-C5 71°; C3-O4-C5-C6 68°; O4-C5-C6-C7 -117°; C6-C7-C8-C9 -144°, 0.80
4: C1-C2-C3-O4 4°; C2-C3-O4-C5 164°; C3-O4-C5-C6 177°; O4-C5-C6-C7 -122°; C6-C7-C8-C9 -92°, 1.77
5: C1-C2-C3-O4 -134°; C2-C3-O4-C5 71°; C3-O4-C5-C6 180°; O4-C5-C6-C7 -122°; C6-C7-C8-C9 18°, 2.88

C=C[C@H](OC/C=C\C1CC1)C(C)=O

1: C1-C2-C3-O4 -120°; C2-C3-O4-C5 74°; C3-O4-C5-C6 72°; O4-C5-C6-C7 -116°; C6-C7-C8-C9 143°, 0.00
2: C1-C2-C3-O4 -130°; C2-C3-O4-C5 -179°; C3-O4-C5-C6 -57°; O4-C5-C6-C7 117°; C6-C7-C8-C9 145°, 0.48
3: C1-C2-C3-O4 -141°; C2-C3-O4-C5 170°; C3-O4-C5-C6 -71°; O4-C5-C6-C7 112°; C6-C7-C8-C9 142°, 2.33
4: C1-C2-C3-O4 11°; C2-C3-O4-C5 82°; C3-O4-C5-C6 -177°; O4-C5-C6-C7 -142°; C6-C7-C8-C9 -118°, 2.61
5: C1-C2-C3-O4 -141°; C2-C3-O4-C5 171°; C3-O4-C5-C6 177°; O4-C5-C6-C7 -137°; C6-C7-C8-C9 76°, 3.20